## Enthalpies of homolysis (computed, isolated molecules, 298.15 K, ±1.8 kJ/mol)

### N#Cc1coc(Cl)n1

bond,radicals formed,enthalpy of homolysis (kJ/mol)
C-C,[C]#N + Clc1n[c]co1,571
C-Cl,N#Cc1co[c]n1 + [Cl],417
C-H,N#Cc1[c]oc(Cl)n1 + [H],515

### C=CC[SiH2]CO

bond,radicals formed,enthalpy of homolysis (kJ/mol)
C-C,[CH]=C + [CH2][SiH2]CO,415
C-Si,[CH2]C=C + OC[SiH2],314
C-Si,C=CC[SiH2] + [CH2]O,338
C-O,[CH2][SiH2]CC=C + [OH],364
C-H,[CH]=CC[SiH2]CO + [H],466
C-H,C=[C]C[SiH2]CO + [H],449
C-H,C=C[CH][SiH2]CO + [H],360
Si-H,C=CC[SiH]CO + [H],387
C-H,C=CC[SiH2][CH]O + [H],370
O-H,C=CC[SiH2]C[O] + [H],402